Calculated forces (±0.00018 hartree/bohr), one bond to hydrogen stretched or pressed. Atoms in the order of the SMILES, hydrogens last

molecule,bond,relaxed length (bohr),length (bohr),"force on H, away from its neighbour (hartree/bohr)",energy above the relaxed shape (hartree)
FC(F)/C=C/C=N/S,C5–H11,2.047,2.458,-0.0809,0.0203
CCC#CCCCl,C2–H11,2.061,2.473,-0.0748,0.0190
C=C(/C=C\CC(=O)O)S(C)(=O)=O,C1–H13,2.042,2.450,-0.0827,0.0205
C=CO[C@@H](/C=C\c1ccc(N)cc1)C(=O)OC,N11–H26,1.900,2.280,-0.0966,0.0226
O=C(O)/C=N/C(=O)CCc1ccccc1,C12–H23,2.043,2.452,-0.0815,0.0204
COC(=O)CC(=O)C[C@@H](O)Br,O10–H20,1.833,1.688,0.0929,0.0062
CC#CN(C(=O)O)[S@@](C)=O,C1–H13,2.055,1.891,0.0729,0.0055
OCC1=CCC[C@@H]1S,S8–H18,2.529,3.289,-0.0744,0.0403